## Bond dissociation enthalpy by substituent, computed (isolated molecules, 298.15 K, machine-learned potential, ±0.6 kcal/mol)

substituent: molecule | product | bond dissociation enthalpy (kcal/mol)
- benzyl: CC(CCc1ccccc1)OC(=O)CCCO | CC([CH]Cc1ccccc1)OC(=O)CCCO + [H] | 100.3
- H: CC(C)OC(=O)CCCO | [CH2]C(C)OC(=O)CCCO + [H] | 103.0
- 4-cyanophenyl: CC(Cc1ccc(C#N)cc1)OC(=O)CCCO | CC([CH]c1ccc(C#N)cc1)OC(=O)CCCO + [H] | 89.5
- mercapto: CC(CS)OC(=O)CCCO | CC([CH]S)OC(=O)CCCO + [H] | 96.3
- difluoromethyl: CC(CC(F)F)OC(=O)CCCO | CC([CH]C(F)F)OC(=O)CCCO + [H] | 101.0
- methylthio: CSCC(C)OC(=O)CCCO | CS[CH]C(C)OC(=O)CCCO + [H] | 93.3
- phenoxy: CC(COc1ccccc1)OC(=O)CCCO | CC([CH]Oc1ccccc1)OC(=O)CCCO + [H] | 97.3

- benzyl: O=C1CC(Cc2ccccc2)C(=O)N1 | O=C1C[C](Cc2ccccc2)C(=O)N1 + [H] | 91.0
- phenyl: O=C1CC(c2ccccc2)C(=O)N1 | O=C1C[C](c2ccccc2)C(=O)N1 + [H] | 80.5
- carbamoyl: NC(=O)C1CC(=O)NC1=O | NC(=O)[C]1CC(=O)NC1=O + [H] | 89.8
- methoxycarbonyl: COC(=O)C1CC(=O)NC1=O | COC(=O)[C]1CC(=O)NC1=O + [H] | 92.4
- aminomethyl: NCC1CC(=O)NC1=O | NC[C]1CC(=O)NC1=O + [H] | 93.0
- 2-furyl: O=C1CC(c2ccco2)C(=O)N1 | O=C1C[C](c2ccco2)C(=O)N1 + [H] | 76.6
- cyclobutyl: O=C1CC(C2CCC2)C(=O)N1 | O=C1C[C](C2CCC2)C(=O)N1 + [H] | 89.8
- 4-pyridyl: O=C1CC(c2ccncc2)C(=O)N1 | O=C1C[C](c2ccncc2)C(=O)N1 + [H] | 81.9
- nitro: O=C1CC([N+](=O)[O-])C(=O)N1 | O=C1C[C]([N+](=O)[O-])C(=O)N1 + [H] | 96.7
- vinyl: C=CC1CC(=O)NC1=O | C=C[C]1CC(=O)NC1=O + [H] | 78.7
- methyl: CC1CC(=O)NC1=O | C[C]1CC(=O)NC1=O + [H] | 90.1
- trifluoromethoxy: O=C1CC(OC(F)(F)F)C(=O)N1 | O=C1C[C](OC(F)(F)F)C(=O)N1 + [H] | 92.1
- carboxymethyl: O=C(O)CC1CC(=O)NC1=O | O=C(O)C[C]1CC(=O)NC1=O + [H] | 92.3
- H: O=C1CCC(=O)N1 | O=C1[CH]CC(=O)N1 + [H] | 95.0
- 4-(trifluoromethyl)phenyl: O=C1CC(c2ccc(C(F)(F)F)cc2)C(=O)N1 | O=C1C[C](c2ccc(C(F)(F)F)cc2)C(=O)N1 + [H] | 81.0
- amino: NC1CC(=O)NC1=O | N[C]1CC(=O)NC1=O + [H] | 79.5
- 4-fluorophenyl: O=C1CC(c2ccc(F)cc2)C(=O)N1 | O=C1C[C](c2ccc(F)cc2)C(=O)N1 + [H] | 80.2
- trimethylsilyl: C[Si](C)(C)C1CC(=O)NC1=O | C[Si](C)(C)[C]1CC(=O)NC1=O + [H] | 92.1
- allyl: C=CCC1CC(=O)NC1=O | C=CC[C]1CC(=O)NC1=O + [H] | 91.3
- bromo: O=C1CC(Br)C(=O)N1 | O=C1C[C](Br)C(=O)N1 + [H] | 90.6